Acidities (calculated, gas phase, 298.15 K, ±0.02 eV):

CC(C)(C)c1cc(Cc2ccccc2)[nH]n1

ion formed	atom	deprotonation enthalpy (eV)
CC(C)(C)c1cc(Cc2ccccc2)[n-]n1	N	15.144

CC(C)(C)c1cc(N)[nH]n1

ion formed	atom	deprotonation enthalpy (eV)
CC(C)(C)c1cc(N)[n-]n1	N	15.255
CC(C)(C)c1cc([NH-])[nH]n1	N	15.610

CC(C)(C)c1cc(S)[nH]n1

ion formed	atom	deprotonation enthalpy (eV)
CC(C)(C)c1cc([S-])[nH]n1	S	14.386
CC(C)(C)c1cc(S)[n-]n1	N	15.026

CC(C)(C)c1cc(S)n[nH]1

ion formed	atom	deprotonation enthalpy (eV)
CC(C)(C)c1cc([S-])n[nH]1	S	14.997
CC(C)(C)c1cc(S)n[n-]1	N	15.018

CC(C)(C)c1cc[nH]n1

ion formed	atom	deprotonation enthalpy (eV)
CC(C)(C)c1cc[n-]n1	N	15.307

CC(C)(C)c1ccn[nH]1

ion formed	atom	deprotonation enthalpy (eV)
CC(C)(C)c1ccn[n-]1	N	15.292

CC(C)c1cc(C(N)=O)[nH]n1

ion formed	atom	deprotonation enthalpy (eV)
CC(C)c1cc(C(N)=O)[n-]n1	N	14.770
CC(C)c1cc(C([NH-])=O)[nH]n1	N	15.117

CC(C)c1cc(CC#N)[nH]n1

ion formed	atom	deprotonation enthalpy (eV)
CC(C)c1cc(CC#N)[n-]n1	N	14.852
CC(C)c1cc([CH-]C#N)[nH]n1	C	15.050